Computed forces (±0.009 eV/Å), one bond to hydrogen stretched or pressed. Atoms in the order of the SMILES, hydrogens last

molecule               bond     relaxed length (Å)  length (Å)  force on H, away from its neighbour (eV/Å)  energy above the relaxed shape (eV)
O=C(Br)C(=O)Cc1ccccc1  C11–H18  1.081               1.297       -4.188                                      0.552